# Geometry, calculated (gas phase, Å, at the energy minimum)

## C=C(CO/C=C\C(C)=O)Oc1ccccc1, C13H14O3

Rotational constants (GHz): 1.573, 0.183, 0.182

30
C=C(CO/C=C\C(C)=O)Oc1ccccc1 C13H14O3
C 3.8047 -0.5079 -2.7618
H 4.1557 1.1985 -1.4805
H 2.1125 -1.8260 -2.7178
H 3.3144 -2.1594 -3.9968
H 1.9270 1.8547 -0.9899
C 0.2312 -0.5852 0.4020
C 2.1063 1.0084 -1.6446
C -3.0823 -0.3256 3.9358
O 0.9959 0.4169 -2.1355
C -3.4290 -1.0399 2.7932
H -1.0049 0.6096 -2.2849
H -3.2031 -1.1891 0.6489
C -2.1224 0.4631 1.4663
H -0.0357 -0.9569 1.3783
C -1.7672 1.1866 2.5941
H -3.4572 -0.6344 4.9006
H 2.1753 -0.7897 -4.1221
H -1.1211 2.0466 2.4912
H -0.2079 1.9851 -1.5201
C 2.7898 -1.3841 -3.4473
O -1.6702 0.8860 0.2258
C 3.3587 0.6205 -1.9245
C -2.9485 -0.6475 1.5486
C -0.5118 0.3173 -0.2335
C -0.2188 0.8936 -1.5881
H -4.0748 -1.9028 2.8689
H -1.9854 1.3461 4.7192
C -2.2541 0.7871 3.8343
H 1.1235 -0.9565 -0.0741
O 4.9993 -0.7149 -2.8860

## C=C(CO/C=C\C(C)=O)SC, C8H12O2S

Rotational constants (GHz): 1.581, 0.536, 0.467

23
C=C(CO/C=C\C(C)=O)SC C8H12O2S
C -0.7742 2.5730 -1.3625
H -1.4421 -1.5422 -0.4094
C 1.2435 -1.1172 -0.0304
C 1.8371 -1.2648 2.3672
H 1.5904 -1.3798 3.4124
H -1.0974 0.7285 -2.4050
H -1.8893 0.8236 -0.8447
H -1.2626 -3.0627 0.5177
H 0.9915 3.2586 -0.3192
O 0.6098 -0.0201 -0.6833
S -0.8063 -1.1195 1.8857
H -2.5381 1.7668 -2.2178
C 1.0718 1.1934 -0.3102
H -2.6655 -2.0166 0.7778
C -1.6028 -2.0306 0.5484
C 0.4861 2.3558 -0.6291
H 2.8813 -1.1887 2.0957
H 1.9928 1.1816 0.2634
O -1.1099 3.7112 -1.6395
C 0.8884 -1.2064 1.4267
H 2.3287 -1.0433 -0.1355
H 0.9048 -1.9979 -0.5715
C -1.6379 1.3972 -1.7368

## C=C(CO/C=C/C(C)=O)c1ccc(OC)cc1, C14H16O3

Rotational constants (GHz): 0.936, 0.173, 0.154

33
C=C(CO/C=C/C(C)=O)c1ccc(OC)cc1 C14H16O3
H -1.6378 2.6712 -2.2644
C -2.0522 2.2243 1.7255
C -1.0384 1.9832 2.6485
C -1.8425 1.9229 0.3826
O -1.1315 2.2402 3.9785
C 0.8669 -2.2657 -1.4228
C 2.0205 -2.3464 -2.1073
C -1.0068 1.8213 -2.4805
H -2.5418 3.7625 3.9563
C 2.7835 -3.5972 -2.2138
H 1.3009 0.6997 0.5775
H 0.4427 -3.1205 -0.9148
H 0.5670 -0.1116 -2.9543
C -2.3443 2.8039 4.4389
H 0.9398 1.2361 2.9482
C 0.3575 1.1318 0.8809
H 1.5444 0.2415 -1.5216
O 3.8260 -3.6213 -2.8441
H 2.9528 -5.6590 -1.7421
H -0.8493 1.5688 -3.5194
C 0.1674 1.4283 2.2178
H 1.2747 -5.1055 -1.9198
C 2.2627 -4.8463 -1.5404
H 2.4516 -1.5017 -2.6232
H -3.0035 2.6297 2.0330
O 0.0871 -1.1903 -1.2566
H -2.6479 2.0888 -0.3195
C -0.6378 1.3910 -0.0709
C -0.4216 1.1147 -1.5057
H -3.1842 2.1296 4.2637
C 0.5321 0.0196 -1.8718
H -2.2178 2.9550 5.5054
H 2.1799 -4.6988 -0.4638

## C=C(CO/C=C\C(C)=O)c1ccc(OC)cc1, C14H16O3

Rotational constants (GHz): 0.556, 0.319, 0.233

33
C=C(CO/C=C\C(C)=O)c1ccc(OC)cc1 C14H16O3
C 2.2474 0.9482 -1.6126
H -0.3960 -2.7146 -1.3183
H 2.3985 0.4828 -2.5815
H -0.7891 -1.9747 -3.3733
C -0.3942 -0.9695 -3.3940
H -0.0129 -0.6064 -4.3383
C -1.7208 -1.5099 1.5496
C -2.5397 -1.1133 3.7301
C 0.0816 1.2359 -2.4359
H -0.7289 1.9432 -2.2709
C 1.9116 2.0441 1.2333
C 3.1778 1.4329 0.6936
C -1.7657 -0.1582 1.2252
H 1.6384 2.9219 0.6492
C -0.3947 -0.1849 -2.3085
H -2.7796 -1.7092 4.6038
H 2.0741 2.3164 2.2716
C 3.2120 0.9044 -0.6821
O -2.1090 -2.0292 2.7407
H 4.1376 0.4220 -0.9599
H -1.3601 1.3192 -0.2518
C -0.8518 -0.6384 -0.9795
H 0.4860 1.4057 -3.4359
H -1.1826 -3.4706 0.8919
H -3.4282 -0.5697 3.4050
C -1.2336 -2.4276 0.6149
H 1.0863 1.3378 1.1458
O 4.1789 1.3505 1.3845
C -0.8034 -1.9942 -0.6229
O 1.0627 1.5726 -1.4519
C -1.3269 0.2620 -0.0293
H -2.1270 0.5745 1.9296
H -1.7489 -0.4037 3.9778

## C=C(CO/C=C/C(C)C)OC, C9H16O2

Rotational constants (GHz): 2.828, 0.358, 0.343

27
C=C(CO/C=C/C(C)C)OC C9H16O2
C 2.6249 -0.5140 -4.0709
H -2.0389 -0.1730 2.8733
C -0.5095 1.1089 3.6475
C -0.8296 -0.8572 0.7390
H -1.0402 1.3608 4.5660
H -3.0279 2.0899 3.2088
H -0.1590 1.1416 0.8279
H 1.4500 -2.6879 -3.5445
H 3.1927 0.3383 -4.4277
C -0.7558 0.3596 1.2821
H -0.0092 0.4915 -1.3693
C -2.4908 1.8376 2.2941
H 1.9067 -0.8249 -4.8310
H 1.3841 -0.0188 -0.4087
C -1.4883 0.7129 2.5441
H 0.3478 -2.8970 -2.0666
H 0.0694 1.9836 3.3453
H -3.2165 1.5547 1.5331
C 1.1883 -1.0127 -2.2765
H 3.2994 -1.3431 -3.8526
H -1.4236 -1.6425 1.1868
O -0.2241 -1.3112 -0.3884
H -1.9751 2.7363 1.9507
H 0.1887 0.3009 3.8612
C 0.5832 -0.3767 -1.0634
C 0.9918 -2.2730 -2.6622
O 1.9615 -0.0845 -2.8981

## C=C(CO/C=C\C(C)C)OC(C)=O, C10H16O3

Rotational constants (GHz): 1.055, 0.548, 0.445

29
C=C(CO/C=C\C(C)C)OC(C)=O C10H16O3
C 0.5710 0.5257 -2.4085
H -1.5542 1.3928 1.2607
H -1.0627 -1.0793 1.7258
H 0.0021 -2.0300 2.7613
C -2.1900 1.8941 0.5330
H 2.5048 -1.3776 2.9468
C 1.0260 -0.4891 1.6367
O -1.5664 0.4393 -1.1970
O 1.2131 0.3506 -1.1569
H -3.1654 1.4133 0.5597
H 1.5862 -1.6387 -1.6286
H -0.9203 -1.0252 -4.1071
C -1.4739 -0.6587 -3.2569
H 1.5477 -2.4112 0.6522
H -0.4394 -0.3902 3.2347
C -1.5892 1.7488 -0.8302
H -2.5167 -0.9170 -3.1584
C 1.3809 -0.9619 -0.8056
C -0.8684 0.0985 -2.3506
O -1.1904 2.6395 -1.5278
H -2.2794 2.9466 0.7758
H 1.0718 -0.0540 -3.1888
H 3.0912 0.0299 2.0579
C -0.1945 -1.0254 2.3823
C 1.3378 -1.3651 0.4618
C 2.2287 -0.3899 2.5731
H 0.6504 1.5835 -2.6355
H 0.8004 0.5094 1.2582
H 1.9990 0.2414 3.4321